# Vibrations (calculated, isolated molecules, harmonic)

## CS[C@@]12CC[C@@H]1SC[C@H](NC(=O)Nc1ccsn1)C2, C12H17N3OS3

Vibrational wavenumbers, cm⁻¹: 15, 30, 40, 52, 70, 82, 96, 103, 164, 177, 186, 208, 223, 254, 282, 310, 328, 332, 354, 395, 416, 430, 465, 478, 503, 546, 577, 604, 650, 672, 686, 691, 727, 746, 756, 758, 763, 775, 837, 853, 869, 884, 888, 898, 920, 937, 958, 968, 979, 1000, 1003, 1042, 1050, 1070, 1093, 1096, 1121, 1156, 1179, 1208, 1226, 1239, 1247, 1251, 1263, 1281, 1286, 1294, 1320, 1337, 1357, 1374, 1377, 1402, 1437, 1463, 1472, 1478, 1488, 1491, 1503, 1534, 1581, 1601, 1763, 3030, 3047, 3066, 3071, 3074, 3079, 3086, 3090, 3124, 3135, 3136, 3142, 3144, 3227, 3254, 3521, 3647
Zero-point energy: 7.804 eV
Entropy at 298.15 K (vibrations below 60 cm^-1 counted as 60): 593.7 J/(mol K)
Rotational constants (GHz): 0.574, 0.143, 0.130

## CS[C@@]12CC[C@H]1SC[C@H](NC(=O)Nc1ccsn1)C2, C12H17N3OS3

Vibrational wavenumbers, cm⁻¹: 16, 36, 46, 59, 78, 93, 104, 134, 165, 189, 199, 231, 239, 262, 277, 286, 313, 352, 379, 394, 402, 441, 461, 465, 507, 508, 570, 580, 636, 654, 686, 709, 737, 748, 757, 758, 768, 785, 837, 853, 867, 871, 884, 889, 904, 958, 968, 974, 989, 1012, 1032, 1048, 1052, 1095, 1101, 1125, 1132, 1162, 1168, 1182, 1226, 1235, 1245, 1261, 1267, 1274, 1292, 1310, 1327, 1340, 1357, 1374, 1380, 1398, 1437, 1463, 1473, 1482, 1490, 1496, 1499, 1534, 1581, 1600, 1765, 3002, 3008, 3029, 3042, 3058, 3072, 3094, 3101, 3122, 3127, 3132, 3141, 3158, 3228, 3253, 3524, 3647
Zero-point energy: 7.809 eV
Entropy at 298.15 K (vibrations below 60 cm^-1 counted as 60): 587.7 J/(mol K)
Rotational constants (GHz): 0.558, 0.134, 0.127